## Acidities, calculated (isolated molecules, 298.15 K, machine-learned potential, ±1.9 kJ/mol)

### N#CC1COC(C#N)C1

ion formed	atom	deprotonation enthalpy (kJ/mol)
N#C[C-]1COC(C#N)C1	C	1482
N#C[C-]1CC(C#N)CO1	C	1513

### CC(=O)OOCF

ion formed	atom	deprotonation enthalpy (kJ/mol)
[CH2-]C(=O)OOCF	C	1504